A relaxed molecule: computed positions (bohr); atoms in the order of the SMILES, hydrogens last

# O=C([SiH3])[C@@H]1CO1

Positions:
O1 -3.236 2.244 -1.771
C2 -1.380 1.098 -1.049
Si3 1.878 2.703 -0.753
C4 -1.524 -1.668 -0.488
C5 -0.539 -2.582 1.940
O6 0.902 -2.858 -0.311
H7 3.126 2.016 1.642
H8 3.443 1.899 -2.910
H9 1.411 5.442 -0.846
H10 -2.984 -2.733 -1.449
H11 0.210 -1.241 3.290
H12 -1.303 -4.317 2.702

Bonds of each atom but hydrogen, with their lengths:
O1: C2 2.298
C2: O1 2.298, Si3 3.644, C4 2.826
Si3: C2 3.644, H7 2.787, H8 2.784, H9 2.780
C4: C2 2.826, C5 2.775, O6 2.708, H10 2.047
C5: C4 2.775, O6 2.687, H11 2.045, H12 2.043
O6: C4 2.708, C5 2.687

Angles: O1–C2–Si3 122°, O1–C2–C4 121°, Si3–C2–C4 117°, C2–C4–C5 119°, C2–C4–O6 113°, C5–C4–O6 59°, C4–C5–O6 59°, C4–O6–C5 62°